Calculated bond strengths of O=C(NC1CCCC1)c1ccnnc1 (gas phase, 298.15 K, machine-learned potential, ±0.6 kcal/mol)

bond: radicals formed, bond dissociation enthalpy (kcal/mol)
C-H: O=C(N[C]1CCCC1)c1ccnnc1 + [H] (hydrogen atom), 91.1
C-N: [NH]C(=O)c1ccnnc1 + [CH]1CCCC1, 94.2
C-H: O=C(NC1C[CH]CC1)c1ccnnc1 + [H] (hydrogen atom), 96.1
C-H: O=C(NC1[CH]CCC1)c1ccnnc1 + [H] (hydrogen atom), 96.8
C-C: O=[C]NC1CCCC1 + [c]1ccnnc1, 98.7
C-N: O=[C]c1ccnnc1 + [NH]C1CCCC1, 99.6
C-H: O=C(NC1CCCC1)c1[c]nncc1 + [H] (hydrogen atom), 106.1
N-H: O=C([N]C1CCCC1)c1ccnnc1 + [H] (hydrogen atom), 106.1
C-H: O=C(NC1CCCC1)c1c[c]nnc1 + [H] (hydrogen atom), 109.3
C-H: O=C(NC1CCCC1)c1[c]cnnc1 + [H] (hydrogen atom), 109.8